## Reaction thermochemistry (calculated, gas phase, 298.15 K, machine-learned potential, ±0.04 eV)

reaction: type | heat of reaction (eV) | Gibbs energy of reaction (eV) | log10 K
C=CCCSCc1ccc(C(F)(F)F)cc1 + hydrogen chloride (Cl) → FC(F)(F)c1ccc(CSCCCCCl)cc1: addition of hydrogen chloride to the C=C bond | -0.652 | -0.152 | 2.6
C=CCCSCc1ccc(C(F)(F)F)cc1 + bromine (BrBr) → FC(F)(F)c1ccc(CSCCC(Br)CBr)cc1: addition of bromine to the C=C bond | -1.343 | -0.782 | 13.2
C=CCCSCc1ccc(C(F)(F)F)cc1 + 1,3-butadiene (C=CC=C) → FC(F)(F)c1ccc(CSCCC2CC=CCC2)cc1: Diels-Alder reaction with 1,3-butadiene | -1.739 | -1.054 | 17.8
C=CCCSCc1ccc(C(F)(F)F)cc1 + nitric acid (O[N+](=O)[O-]) → C=CCCSCc1ccc(C(F)(F)F)cc1[N+](=O)[O-] + water (O): nitration of the aromatic ring with nitric acid | -1.125 | -1.038 | 17.6
C=CCCSCc1ccc(C(F)(F)F)cc1 + water (O) → OCCCCSCc1ccc(C(F)(F)F)cc1: addition of water to the C=C bond | -0.398 | 0.107 | -1.8
C=CCCSCc1ccc(C(F)(F)F)cc1 + chlorine (ClCl) → C=CCCSCc1ccc(C(F)(F)F)c(Cl)c1 + hydrogen chloride (Cl): chlorination of the aromatic ring | -1.148 | -1.098 | 18.6
C=CCCSCc1ccc(C(F)(F)F)cc1 + methane (C) → 1-butene (C=CCC) + CSCc1ccc(C(F)(F)F)cc1: exchange of groups with methane | 0.160 | 0.035 | -0.6
C=CCCSCc1ccc(C(F)(F)F)cc1 + chlorine (ClCl) → C=CCC(Cl)SCc1ccc(C(F)(F)F)cc1 + hydrogen chloride (Cl): chlorination of a saturated carbon | -1.311 | -1.274 | 21.5